Calculated acidities (gas phase, 298.15 K, machine-learned potential, ±0.5 kcal/mol)

CC(=O)c1cnc(C(C)C)cn1:

| ion formed | atom | deprotonation enthalpy (kcal/mol) |
| --- | --- | --- |
| [CH2-]C(=O)c1cnc(C(C)C)cn1 | C | 358.7 |

COC=CCCN:

| ion formed | atom | deprotonation enthalpy (kcal/mol) |
| --- | --- | --- |
| COC=CCC[NH-] | N | 394.4 |